Bond lengths and angles of C/[N+]([O-])=C/CN, calculated (isolated molecules, atoms numbered as in the SMILES, hydrogens last):

{"bond": "C1-N2", "length_angstrom": 1.464}
{"bond": "N2-O3", "length_angstrom": 1.276}
{"bond": "N2=C4", "length_angstrom": 1.302}
{"bond": "C4-C5", "length_angstrom": 1.485}
{"bond": "C5-N6", "length_angstrom": 1.461}
{"bond": "C1-H7", "length_angstrom": 1.085}
{"bond": "C1-H8", "length_angstrom": 1.086}
{"bond": "C1-H9", "length_angstrom": 1.085}
{"bond": "C4-H10", "length_angstrom": 1.078}
{"bond": "C5-H11", "length_angstrom": 1.095}
{"bond": "C5-H12", "length_angstrom": 1.093}
{"bond": "N6-H13", "length_angstrom": 1.010}
{"bond": "N6-H14", "length_angstrom": 1.011}

{"angle": "C1-N2-O3", "value_degrees": 115.4}
{"angle": "C1-N2-C4", "value_degrees": 121.1}
{"angle": "O3-N2-C4", "value_degrees": 123.5}
{"angle": "N2-C4-C5", "value_degrees": 119.3}
{"angle": "C4-C5-N6", "value_degrees": 109.7}